# Conformers, calculated (gas phase, atoms numbered as in the SMILES, hydrogens last, ±0.4 kJ/mol)

## C[S@](=O)C1=CCC[C@@H]1CC(=O)O

conformer: shape | relative energy (kJ/mol)
1: C1-S2-C4-C5 -120°; C7-C8-C9-C10 -56°; C8-C9-C10-O11 93°; C9-C10-O12-H24 1°; hydrogen bond O12-H···O3 1.71 Å | 0.00
2: C1-S2-C4-C5 -109°; C7-C8-C9-C10 161°; C8-C9-C10-O11 -20°; C9-C10-O12-H24 -180° | 5.48
3: C1-S2-C4-C5 -131°; C7-C8-C9-C10 135°; C8-C9-C10-O11 -100°; C9-C10-O12-H24 5°; hydrogen bond O12-H···O3 1.68 Å | 8.70
4: C1-S2-C4-C5 -133°; C7-C8-C9-C10 160°; C8-C9-C10-O11 -27°; C9-C10-O12-H24 -179° | 9.74
5: C1-S2-C4-C5 -115°; C7-C8-C9-C10 68°; C8-C9-C10-O11 15°; C9-C10-O12-H24 -178° | 10.48

## OC[C@H]1Cc2cnnc(CSc3ncco3)c2N[C@H](F)C1

1: H22-O1-C2-C3 178°; O1-C2-C3-C4 -61°; N8-C9-C10-S11 -98°; C9-C10-S11-C12 -110°; C10-S11-C12-N13 6°; hydrogen bond N18-H···N13 2.04 Å | 0.00
2: H22-O1-C2-C3 179°; O1-C2-C3-C4 61°; N8-C9-C10-S11 -109°; C9-C10-S11-C12 -172°; C10-S11-C12-N13 5° | 18.79
3: H22-O1-C2-C3 69°; O1-C2-C3-C4 61°; N8-C9-C10-S11 -79°; C9-C10-S11-C12 -97°; C10-S11-C12-N13 6°; hydrogen bond N18-H···N13 1.92 Å | 22.30
4: H22-O1-C2-C3 69°; O1-C2-C3-C4 61°; N8-C9-C10-S11 -126°; C9-C10-S11-C12 51°; C10-S11-C12-N13 -156° | 26.11
5: H22-O1-C2-C3 -178°; O1-C2-C3-C4 179°; N8-C9-C10-S11 -134°; C9-C10-S11-C12 48°; C10-S11-C12-N13 -167° | 28.41

## CCC/C(O)=C/c1ccncc1

1: C1-C2-C3-C4 -60°; C2-C3-C4-O5 -60°; C3-C4-O5-H20 -173°; C4-C6-C7-C8 39° | 0.00
2: C1-C2-C3-C4 180°; C2-C3-C4-O5 -64°; C3-C4-O5-H20 -173°; C4-C6-C7-C8 -142° | 0.57
3: C1-C2-C3-C4 179°; C2-C3-C4-O5 -179°; C3-C4-O5-H20 -172°; C4-C6-C7-C8 -141° | 1.93
4: C1-C2-C3-C4 -64°; C2-C3-C4-O5 -63°; C3-C4-O5-H20 -1°; C4-C6-C7-C8 2° | 3.33
5: C1-C2-C3-C4 63°; C2-C3-C4-O5 -81°; C3-C4-O5-H20 -174°; C4-C6-C7-C8 -142° | 5.26

## CCC/C(O)=C\c1ccncc1

1: C1-C2-C3-C4 -180°; C2-C3-C4-O5 -74°; C3-C4-O5-H20 178°; C4-C6-C7-C8 146° | 0.00
2: C1-C2-C3-C4 -63°; C2-C3-C4-O5 -56°; C3-C4-O5-H20 -179°; C4-C6-C7-C8 -139° | 2.31
3: C1-C2-C3-C4 179°; C2-C3-C4-O5 55°; C3-C4-O5-H20 179°; C4-C6-C7-C8 -43° | 3.46
4: C1-C2-C3-C4 65°; C2-C3-C4-O5 -82°; C3-C4-O5-H20 179°; C4-C6-C7-C8 -32° | 4.41
5: C1-C2-C3-C4 61°; C2-C3-C4-O5 56°; C3-C4-O5-H20 -2°; C4-C6-C7-C8 -45° | 7.72

## C=Cc1nc2c(C(=O)Oc3ccccc3)cccc2[nH]1

1: C1-C2-C3-N4 180°; C5-C6-C7-O8 -163°; C6-C7-O9-C10 -179°; C7-O9-C10-C11 -59° | 0.00
2: C1-C2-C3-N4 -179°; C5-C6-C7-O8 -176°; C6-C7-O9-C10 180°; C7-O9-C10-C11 57° | 0.24
3: C1-C2-C3-N4 1°; C5-C6-C7-O8 165°; C6-C7-O9-C10 179°; C7-O9-C10-C11 -127° | 0.59
4: C1-C2-C3-N4 -1°; C5-C6-C7-O8 -166°; C6-C7-O9-C10 -179°; C7-O9-C10-C11 63° | 0.92
5: C1-C2-C3-N4 2°; C5-C6-C7-O8 -15°; C6-C7-O9-C10 180°; C7-O9-C10-C11 -121° | 5.26

## C/C=C/N(C)CC

1: C2-C3-N4-C5 -8°; C3-N4-C6-C7 73° | 0.00
2: C2-C3-N4-C5 -153°; C3-N4-C6-C7 -74° | 4.51